Computed bond strengths (gas phase, 298.15 K, some bonds left out, ±0.5 kcal/mol)

O=NOCOc1ccccc1

bond: radicals formed | bond dissociation enthalpy (kcal/mol)
C-H: O=NOCOc1cc[c]cc1 + hydrogen atom, [H] | 113.7
C-H: O=NOCOc1[c]cccc1 + hydrogen atom, [H] | 113.0
C-H: O=NOCOc1c[c]ccc1 + hydrogen atom, [H] | 112.6
C-O: [O]CON=O + phenyl radical, [c]1ccccc1 | 100.6
C-O: [CH2]ON=O + phenoxy radical, [O]c1ccccc1 | 68.4
C-O: [O]N=O + [CH2]Oc1ccccc1 | 61.4
N-O: [N]=O + [O]COc1ccccc1 | 39.7

O=NOCS

S-H: O=NOC[S] + hydrogen atom, [H] | 87.5
C-S: [CH2]ON=O + sulfanyl radical, [SH] | 71.7
C-O: [O]N=O + [CH2]S | 52.6
N-O: [N]=O + [O]CS | 39.8

O=NOCc1ccc(C(F)(F)F)cc1

C-F: O=NOCc1ccc([C](F)F)cc1 + fluorine atom, [F] | 118.7
C-H: O=NOCc1c[c]c(C(F)(F)F)cc1 + hydrogen atom, [H] | 114.4
C-H: O=NOCc1[c]cc(C(F)(F)F)cc1 + hydrogen atom, [H] | 113.6
C-C: O=NOCc1cc[c]cc1 + F[C](F)F | 110.3
C-C: [CH2]ON=O + FC(F)(F)c1cc[c]cc1 | 99.7
C-O: [O]N=O + [CH2]c1ccc(C(F)(F)F)cc1 | 46.0
N-O: [N]=O + [O]Cc1ccc(C(F)(F)F)cc1 | 40.7

O=NOCc1ccc(Cl)cc1

C-H: O=NOCc1c[c]c(Cl)cc1 + hydrogen atom, [H] | 114.6
C-H: O=NOCc1[c]cc(Cl)cc1 + hydrogen atom, [H] | 113.2
C-C: [CH2]ON=O + Clc1cc[c]cc1 | 100.1
C-Cl: O=NOCc1cc[c]cc1 + chlorine atom, [Cl] | 96.9
C-O: [O]N=O + [CH2]c1ccc(Cl)cc1 | 46.1
N-O: [N]=O + [O]Cc1ccc(Cl)cc1 | 40.9

O=NOCc1ccc([N+](=O)[O-])cc1

C-H: O=NOCc1c[c]c([N+](=O)[O-])cc1 + hydrogen atom, [H] | 115.7
C-H: O=NOCc1[c]cc([N+](=O)[O-])cc1 + hydrogen atom, [H] | 113.9
C-C: [CH2]ON=O + O=[N+]([O-])c1cc[c]cc1 | 99.7
C-N: O=NOCc1cc[c]cc1 + O=[N+][O-] | 73.1
C-O: [O]N=O + [CH2]c1ccc([N+](=O)[O-])cc1 | 45.0
N-O: [N]=O + [O]Cc1ccc([N+](=O)[O-])cc1 | 40.5

O=NOCc1ccco1

C-H: O=NOCc1[c]cco1 + hydrogen atom, [H] | 120.2
C-H: O=NOCc1c[c]co1 + hydrogen atom, [H] | 120.1
C-H: O=NOCc1cc[c]o1 + hydrogen atom, [H] | 120.0
C-C: [CH2]ON=O + [c]1ccco1 | 108.1
C-H: O=NO[CH]c1ccco1 + hydrogen atom, [H] | 84.5
C-O: [O]N=O + [CH2]c1ccco1 | 42.7
N-O: [N]=O + [O]Cc1ccco1 | 41.7

O=NOCc1ccncc1

C-H: O=NOCc1[c]cncc1 + hydrogen atom, [H] | 112.9
C-H: O=NOCc1c[c]ncc1 + hydrogen atom, [H] | 107.4
C-C: [CH2]ON=O + [c]1ccncc1 | 98.7
C-O: [O]N=O + [CH2]c1ccncc1 | 46.6
N-O: [N]=O + [O]Cc1ccncc1 | 40.5

C#CCCOO

C-H: [C]#CCCOO + hydrogen atom, [H] | 133.3
C-C: [C]#C + [CH2]COO | 125.7
C-H: C#C[CH]COO + hydrogen atom, [H] | 90.6
O-H: C#CCCO[O] + hydrogen atom, [H] | 85.9
C-O: C#CC[CH2] + [O]O | 71.0
O-O: C#CCC[O] + hydroxyl radical, [OH] | 44.0